# Calculated conformers of O=[N+]([O-])c1ccnn1C[C@@H]1N[C@@H]2CCCO[C@H]2CCS1 (isolated molecules, atoms numbered as in the SMILES, hydrogens last, ±0.1 kcal/mol)

conformer: shape, ΔE (kcal/mol)
1: O1-N2-C4-C5 -173°; N7-N8-C9-C10 92°; N8-C9-C10-N11 -68°; N11 on C12 equatorial; C18 on C17 equatorial, 0.00
2: O1-N2-C4-C5 163°; N7-N8-C9-C10 79°; N8-C9-C10-N11 -177°; N11 on C12 equatorial; C18 on C17 equatorial, 0.22
3: O1-N2-C4-C5 21°; N7-N8-C9-C10 -80°; N8-C9-C10-N11 -48°; N11 on C12 equatorial; C18 on C17 equatorial, 0.34
4: O1-N2-C4-C5 -175°; N7-N8-C9-C10 -13°; N8-C9-C10-N11 -64°; N11 on C12 equatorial; C18 on C17 equatorial; hydrogen bond N11-H···N7 2.24 Å, 1.23
5: O1-N2-C4-C5 4°; N7-N8-C9-C10 -106°; N8-C9-C10-N11 -170°; N11 on C12 equatorial; C18 on C17 equatorial, 1.37